Calculated proton affinities (isolated molecules, 298.15 K, machine-learned potential, ±0.5 kcal/mol)

**CN(C)CC(=S)B(O)O**

ion formed: atom; proton affinity (kcal/mol)
C[NH+](C)CC(=S)B(O)O: N; 228.5

**CP(C)n1cnnn1**

CP(C)n1c[nH+]nn1: N; 212.8
CP(C)n1cn[nH+]n1: N; 210.9
C[PH+](C)n1cnnn1: P; 201.2
CP(C)n1cnn[nH+]1: N; 197.9

**ONc1ncccn1**

ONc1nccc[nH+]1: N; 220.6
O[NH2+]c1ncccn1: N; 204.9

**N#Cc1ccncc1S**

N#Cc1cc[nH+]cc1S: N; 211.1
[NH+]#Cc1ccncc1S: N; 186.2

**O=CCCc1ccco1**

[OH+]=CCCc1ccco1: O; 199.7

**CC1(C=NO)CCOC1**

CC1(C=[NH+]O)CCOC1: N; 214.6
CC1(C=NO)CC[OH+]C1: O; 208.0